Heats of reaction (calculated, isolated molecules, 298.15 K, machine-learned potential, ±3 kJ/mol)

reaction: type; reaction enthalpy (kJ/mol); ΔG (kJ/mol)
NS(=O)(=O)Cc1ccc([N+](=O)[O-])cc1 + methane, C -> CS(N)(=O)=O + Cc1ccc([N+](=O)[O-])cc1: exchange of groups with methane; 7.8; -5.3
C#CCNS(=O)(=O)CC + chlorine, ClCl -> C#CCNS(=O)(=O)C(C)Cl + hydrogen chloride, Cl: chlorination of a saturated carbon; -112.0; -108.7
C#CCNS(=O)(=O)CC#N + hydrogen, [H][H] -> C=CCNS(=O)(=O)CC#N: hydrogenation of the C#C bond to C=C; -177.5; -140.5